**Vibrations, computed (isolated molecules, harmonic)**

Clc1ccc([C@@H]2CCC=C[C@@H]2C2CC2)cc1, C15H17Cl:

Frequencies (harmonic, cm-1): 40, 48, 62, 100, 122, 144, 175, 211, 254, 259, 304, 321, 353, 412, 416, 458, 481, 491, 532, 602, 642, 673, 704, 734, 749, 769, 814, 829, 840, 845, 867, 886, 918, 934, 959, 964, 980, 990, 999, 1024, 1035, 1043, 1054, 1075, 1078, 1108, 1121, 1128, 1134, 1149, 1194, 1199, 1200, 1208, 1226, 1242, 1262, 1294, 1303, 1319, 1330, 1341, 1345, 1377, 1400, 1418, 1427, 1442, 1473, 1485, 1501, 1515, 1532, 1620, 1646, 1700, 2996, 3009, 3013, 3034, 3064, 3083, 3138, 3144, 3149, 3152, 3169, 3171, 3191, 3210, 3211, 3224, 3238
Zero-point energy: 175.9 kcal/mol
Entropy at 298.15 K (vibrations below 60 cm^-1 counted as 60): 499.3 J/(mol K)
Rotational constants (GHz): 0.976, 0.263, 0.231

Clc1ccc([C@@H]2CCC=C[C@@H]2Cl)cc1, C12H12Cl2:

Frequencies (harmonic, cm-1): 34, 52, 79, 126, 147, 196, 244, 261, 274, 320, 396, 414, 441, 459, 474, 528, 583, 640, 642, 692, 733, 750, 765, 830, 839, 859, 882, 926, 959, 980, 986, 989, 998, 1035, 1054, 1079, 1108, 1121, 1129, 1170, 1200, 1207, 1232, 1251, 1271, 1302, 1319, 1329, 1343, 1354, 1380, 1404, 1426, 1442, 1482, 1501, 1533, 1621, 1647, 1698, 2999, 3015, 3045, 3070, 3095, 3098, 3163, 3168, 3188, 3197, 3211, 3214
Zero-point energy: 130.9 kcal/mol
Entropy at 298.15 K (vibrations below 60 cm^-1 counted as 60): 464.7 J/(mol K)
Rotational constants (GHz): 1.362, 0.260, 0.247